Electron affinities of radicals, calculated (gas phase, 298.15 K, from a machine-learned potential, ±2 kJ/mol)

radical                         anion                            electron affinity (kJ/mol)
COCCOc1cc([O])cc(P(C)C)n1       COCCOc1cc([O-])cc(P(C)C)n1       308.0
[CH2]C(=O)CCCc1ccc(C#N)cc1      [CH2-]C(=O)CCCc1ccc(C#N)cc1      222.9
CC(=O)[CH]CCc1ccc(C#N)cc1       CC(=O)[CH-]CCc1ccc(C#N)cc1       216.3
CN(C)COC(=O)[C](O)S(C)(=O)=O    CN(C)COC(=O)[C-](O)S(C)(=O)=O    238.2
[CH2]S(=O)(=O)C(O)C(=O)OCN(C)C  [CH2-]S(=O)(=O)C(O)C(=O)OCN(C)C  261.9